**Conformers of O/N=C/c1ccc2n[nH]c(C(F)(F)F)c2c1, computed (isolated molecules, atoms numbered as in the SMILES, hydrogens last, from a machine-learned potential, ±0.004 eV)**

conformer: shape | relative energy (eV)
1: H17-O1-N2-C3 -180°; N2-C3-C4-C5 0°; N9-C10-C11-F12 1° | 0.000
2: H17-O1-N2-C3 -180°; N2-C3-C4-C5 -179°; N9-C10-C11-F12 120° | 0.060